Distorted molecules: calculated positions (bohr), relaxed positions (bohr), forces (hartree/bohr, ±0.00018) and work on the way back, half of force times distance (hartree); atoms in the order of the SMILES, hydrogens last

## C[S@](=O)CC(=O)NC[Si](C)(C)C

| atom | x (bohr) | y (bohr) | z (bohr) | x0 (bohr) | y0 (bohr) | z0 (bohr) | Fx (hartree/bohr) | Fy (hartree/bohr) | Fz (hartree/bohr) | work (hartree) |
| --- | --- | --- | --- | --- | --- | --- | --- | --- | --- | --- |
| C1 | -6.058 | 0.901 | -0.488 | -5.979 | 1.095 | -0.552 | 0.0472 | 0.1108 | -0.0044 | 0.0128 |
| S2 | -5.549 | -0.879 | 2.060 | -5.785 | -0.895 | 2.186 | -0.0639 | -0.0463 | 0.0587 | 0.0116 |
| O3 | -3.480 | -0.127 | 3.828 | -3.561 | -0.020 | 3.680 | 0.0105 | -0.0003 | -0.0285 | 0.0017 |
| C4 | -5.009 | -3.801 | 0.331 | -4.829 | -3.760 | 0.562 | 0.1542 | 0.0477 | 0.1061 | 0.0271 |
| C5 | -2.533 | -3.537 | -1.300 | -2.508 | -3.451 | -1.103 | 0.0221 | 0.0486 | 0.2128 | 0.0233 |
| O6 | -2.571 | -4.140 | -3.323 | -2.588 | -3.946 | -3.354 | 0.0167 | -0.0374 | -0.1654 | -0.0012 |
| N7 | -0.167 | -2.574 | 0.280 | -0.452 | -2.594 | 0.134 | -0.1066 | -0.0284 | -0.0494 | 0.0191 |
| C8 | 1.990 | -1.993 | -1.375 | 1.902 | -2.004 | -1.160 | 0.0363 | -0.0624 | 0.1641 | 0.0164 |
| Si9 | 3.202 | 0.952 | -0.348 | 3.287 | 1.110 | -0.099 | 0.0473 | 0.0796 | 0.0367 | 0.0129 |
| C10 | 0.995 | 3.798 | -0.990 | 1.141 | 3.735 | -1.070 | 0.0254 | -0.0521 | 0.0446 | 0.0017 |
| C11 | 6.803 | 1.564 | -1.478 | 6.446 | 1.440 | -1.630 | -0.1675 | -0.0667 | -0.0959 | 0.0413 |
| C12 | 3.382 | 1.000 | 3.213 | 3.576 | 1.074 | 3.416 | 0.0537 | 0.0408 | 0.0435 | 0.0111 |
| H13 | -6.741 | 2.862 | 0.142 | -6.464 | 2.971 | 0.130 | 0.0119 | -0.0263 | -0.0045 | 0.0002 |
| H14 | -7.399 | 0.344 | -1.761 | -7.462 | 0.381 | -1.787 | -0.0337 | -0.0309 | -0.0274 | 0.0008 |
| H15 | -4.234 | 1.241 | -1.415 | -4.170 | 1.129 | -1.525 | -0.0047 | 0.0009 | -0.0072 | 0.0002 |
| H16 | -6.430 | -4.424 | -0.599 | -6.410 | -4.383 | -0.594 | -0.0990 | -0.0356 | -0.0634 | -0.0019 |
| H17 | -4.612 | -4.900 | 2.104 | -4.496 | -5.119 | 2.073 | -0.0012 | -0.0060 | -0.0241 | 0.0010 |
| H18 | -0.754 | -1.815 | 1.982 | -0.760 | -1.921 | 1.897 | 0.0143 | 0.0067 | -0.0156 | 0.0003 |
| H19 | 1.430 | -1.856 | -3.073 | 1.506 | -1.968 | -3.183 | -0.0375 | -0.0087 | -0.1328 | 0.0064 |
| H20 | 3.107 | -3.703 | -0.662 | 3.272 | -3.525 | -0.860 | 0.0099 | 0.0262 | -0.0394 | 0.0070 |
| H21 | -0.805 | 3.565 | -0.105 | -0.645 | 3.624 | -0.048 | -0.0090 | 0.0029 | 0.0082 | -0.0004 |
| H22 | 0.839 | 4.076 | -2.840 | 0.743 | 3.683 | -3.093 | -0.0168 | 0.0073 | -0.0840 | 0.0100 |
| H23 | 2.004 | 5.399 | -0.424 | 1.990 | 5.564 | -0.640 | 0.0117 | 0.0257 | 0.0228 | -0.0004 |
| H24 | 7.485 | -0.066 | -1.020 | 7.707 | -0.096 | -1.079 | 0.0662 | -0.0850 | 0.0430 | 0.0074 |
| H25 | 7.331 | 3.244 | -1.207 | 7.345 | 3.214 | -1.085 | 0.0562 | 0.1250 | 0.0307 | 0.0004 |
| H26 | 6.385 | 1.211 | -3.576 | 6.287 | 1.420 | -3.683 | 0.0128 | 0.0138 | 0.0186 | -0.0002 |
| H27 | 4.715 | -0.511 | 4.055 | 4.754 | -0.489 | 4.063 | -0.0282 | 0.0187 | -0.0111 | -0.0004 |
| H28 | 4.544 | 3.085 | 4.144 | 4.428 | 2.824 | 4.095 | -0.0349 | -0.0597 | -0.0365 | 0.0107 |
| H29 | 1.538 | 1.138 | 4.163 | 1.724 | 0.903 | 4.311 | 0.0065 | -0.0088 | -0.0003 | 0.0016 |

Sum of the work: 0.2205 hartree. Energy above the relaxed shape: 0.2306 hartree

## C=CC[C@H]1C(=O)N[C@H]1SC

| atom | x (bohr) | y (bohr) | z (bohr) | x0 (bohr) | y0 (bohr) | z0 (bohr) | Fx (hartree/bohr) | Fy (hartree/bohr) | Fz (hartree/bohr) | work (hartree) |
| --- | --- | --- | --- | --- | --- | --- | --- | --- | --- | --- |
| C1 | 3.686 | 2.508 | -2.501 | 3.673 | 2.442 | -2.489 | -0.0158 | -0.0533 | 0.0544 | 0.0022 |
| C2 | 2.688 | 0.145 | -2.632 | 2.734 | 0.113 | -2.677 | 0.0154 | 0.0148 | -0.0409 | 0.0010 |
| C3 | 2.409 | -1.642 | -0.515 | 2.365 | -1.651 | -0.497 | -0.0199 | -0.0100 | 0.0114 | 0.0006 |
| C4 | -0.366 | -2.476 | -0.242 | -0.357 | -2.500 | -0.214 | 0.0110 | -0.0106 | 0.0235 | 0.0005 |
| C5 | -0.865 | -4.431 | 1.950 | -0.852 | -4.450 | 1.879 | 0.0175 | -0.0217 | -0.0276 | 0.0013 |
| O6 | -0.062 | -6.536 | 2.378 | -0.050 | -6.507 | 2.402 | -0.0070 | 0.0177 | 0.0043 | 0.0003 |
| N7 | -2.648 | -2.937 | 2.992 | -2.619 | -2.912 | 2.987 | 0.0073 | 0.0162 | -0.0162 | 0.0003 |
| C8 | -2.300 | -0.815 | 1.216 | -2.314 | -0.815 | 1.242 | 0.0019 | -0.0041 | 0.0099 | 0.0001 |
| S9 | -1.246 | 2.008 | 2.783 | -1.282 | 2.019 | 2.833 | -0.0005 | 0.0005 | 0.0050 | 0.0001 |
| C10 | -2.289 | 4.303 | 0.509 | -2.215 | 4.313 | 0.495 | 0.0263 | 0.0119 | -0.0016 | 0.0010 |
| H11 | 4.238 | 3.192 | -0.618 | 4.222 | 3.213 | -0.675 | -0.0013 | 0.0006 | -0.0115 | 0.0003 |
| H12 | 3.935 | 3.624 | -4.055 | 3.920 | 3.622 | -4.135 | 0.0050 | 0.0279 | -0.0380 | 0.0015 |
| H13 | 2.167 | -0.629 | -4.566 | 2.192 | -0.601 | -4.522 | 0.0048 | 0.0113 | 0.0249 | 0.0008 |
| H14 | 3.506 | -3.395 | -0.715 | 3.493 | -3.356 | -0.784 | -0.0008 | 0.0058 | -0.0054 | 0.0003 |
| H15 | 2.988 | -0.782 | 1.247 | 3.015 | -0.765 | 1.247 | 0.0032 | 0.0033 | 0.0040 | 0.0001 |
| H16 | -1.127 | -3.179 | -1.998 | -1.121 | -3.145 | -2.016 | -0.0021 | -0.0017 | -0.0064 | 0.0000 |
| H17 | -3.645 | -3.108 | 4.559 | -3.628 | -3.075 | 4.592 | -0.0104 | -0.0004 | 0.0161 | 0.0002 |
| H18 | -3.974 | -0.352 | 0.165 | -4.009 | -0.359 | 0.163 | -0.0089 | 0.0014 | -0.0050 | 0.0002 |
| H19 | -4.292 | 4.203 | 0.223 | -4.241 | 4.218 | 0.160 | -0.0092 | 0.0015 | -0.0020 | -0.0002 |
| H20 | -1.706 | 6.158 | 1.281 | -1.748 | 6.162 | 1.261 | -0.0085 | -0.0093 | -0.0023 | 0.0002 |
| H21 | -1.208 | 4.084 | -1.251 | -1.179 | 4.031 | -1.258 | -0.0080 | -0.0018 | 0.0036 | -0.0001 |

Sum of the work: 0.0108 hartree. Energy above the relaxed shape: 0.0108 hartree

## C=CN(CC(=O)O)C(=O)O

| atom | x (bohr) | y (bohr) | z (bohr) | x0 (bohr) | y0 (bohr) | z0 (bohr) | Fx (hartree/bohr) | Fy (hartree/bohr) | Fz (hartree/bohr) | work (hartree) |
| --- | --- | --- | --- | --- | --- | --- | --- | --- | --- | --- |
| C1 | -3.062 | -1.944 | -0.440 | -3.436 | -2.319 | -0.747 | -0.2044 | -0.1187 | -0.0873 | 0.0739 |
| C2 | -0.954 | -2.492 | -1.150 | -0.954 | -2.492 | -1.150 | 0.1606 | 0.0013 | -0.0149 | 0.0000 |
| N3 | 0.883 | -1.025 | 0.062 | 0.883 | -1.025 | 0.062 | 0.0479 | 0.0036 | -0.0012 | 0.0000 |
| C4 | 0.138 | 0.825 | 1.902 | 0.138 | 0.825 | 1.902 | 0.0038 | -0.0010 | -0.0003 | 0.0000 |
| C5 | -0.830 | 3.223 | 0.680 | -0.830 | 3.223 | 0.680 | 0.0000 | 0.0002 | -0.0004 | 0.0000 |
| O6 | -0.657 | 3.749 | -1.516 | -0.657 | 3.749 | -1.516 | -0.0003 | 0.0003 | 0.0007 | 0.0000 |
| O7 | -1.896 | 4.739 | 2.426 | -1.896 | 4.739 | 2.426 | -0.0002 | -0.0002 | -0.0002 | 0.0000 |
| C8 | 3.369 | -1.019 | -0.650 | 3.369 | -1.019 | -0.650 | -0.0034 | 0.0046 | 0.0061 | 0.0000 |
| O9 | 4.968 | 0.332 | 0.265 | 4.968 | 0.332 | 0.265 | 0.0029 | -0.0001 | -0.0010 | 0.0000 |
| O10 | 3.864 | -2.723 | -2.478 | 3.864 | -2.723 | -2.478 | -0.0001 | -0.0010 | -0.0010 | 0.0000 |
| H11 | -4.286 | -0.978 | 0.533 | -4.286 | -0.978 | 0.533 | -0.0417 | 0.0632 | 0.0596 | 0.0000 |
| H12 | -4.680 | -3.568 | -1.765 | -4.680 | -3.568 | -1.765 | 0.0430 | 0.0483 | 0.0399 | 0.0000 |
| H13 | -0.189 | -3.829 | -2.478 | -0.189 | -3.829 | -2.478 | -0.0090 | -0.0012 | 0.0000 | 0.0000 |
| H14 | -1.305 | 0.051 | 3.145 | -1.305 | 0.051 | 3.145 | 0.0010 | 0.0006 | 0.0007 | 0.0000 |
| H15 | 1.776 | 1.323 | 3.041 | 1.776 | 1.323 | 3.041 | 0.0002 | 0.0000 | -0.0008 | 0.0000 |
| H16 | -2.412 | 6.255 | 1.553 | -2.412 | 6.255 | 1.553 | 0.0001 | 0.0002 | 0.0000 | 0.0000 |
| H17 | 5.643 | -2.541 | -2.819 | 5.643 | -2.541 | -2.819 | -0.0004 | -0.0002 | 0.0000 | 0.0000 |

Sum of the work: 0.0739 hartree. Energy above the relaxed shape: 0.0917 hartree